# Calculated electron affinities of radicals (gas phase, 298.15 K, from a machine-learned potential, ±0.5 kcal/mol)

radical: anion | electron affinity (kcal/mol)
- [CH2]C(=O)OCOC(=O)C=C: C=CC(=O)OCOC([CH2-])=O | 49.5
- C=CC(=O)O[CH]S(C)(=O)=O: C=CC(=O)O[CH-]S(C)(=O)=O | 52.2
- [CH2]S(=O)(=O)COC(=O)C=C: C=CC(=O)OCS([CH2-])(=O)=O | 57.9